## Computed proton affinities (isolated molecules, 298.15 K, machine-learned potential, ±0.4 kcal/mol)

### CC(=N)C(F)F

ion formed	atom	proton affinity (kcal/mol)
CC(=[NH2+])C(F)F	N	209.3

### CC(=N)C(N)=O

ion formed	atom	proton affinity (kcal/mol)
CC(=[NH2+])C(N)=O	N	214.4
CC(=N)C(N)=[OH+]	O	208.3

### CC(=N)C1CC1

ion formed	atom	proton affinity (kcal/mol)
CC(=[NH2+])C1CC1	N	228.2

### CC(=N)C1CCC1

ion formed	atom	proton affinity (kcal/mol)
CC(=[NH2+])C1CCC1	N	229.0

### CC(=N)C=O

ion formed	atom	proton affinity (kcal/mol)
CC(=[NH2+])C=O	N	209.7
CC(=N)C=[OH+]	O	188.0

### CC(=N)CC#N

ion formed	atom	proton affinity (kcal/mol)
CC(=[NH2+])CC#N	N	214.0
CC(=N)CC#[NH+]	N	193.3

### CC(=N)CC(=O)O

ion formed	atom	proton affinity (kcal/mol)
CC(=[NH2+])CC(=O)O	N	225.2

### CC(=N)CC(C)=O

ion formed	atom	proton affinity (kcal/mol)
CC(=[NH2+])CC(C)=O	N	229.1